Computed conformers of CC(=O)N/C=C\[C@@H]1C[C@H]1[N+](=O)[O-] (gas phase, atoms numbered as in the SMILES, hydrogens last, ±0.4 kJ/mol)

| conformer | shape | relative energy (kJ/mol) |
| --- | --- | --- |
| 1 | C1-C2-N4-C5 177°; C2-N4-C5-C6 -178°; C5-C6-C7-C8 124°; C8-C9-N10-O11 6° | 0.00 |
| 2 | C1-C2-N4-C5 178°; C2-N4-C5-C6 180°; C5-C6-C7-C8 -56°; C8-C9-N10-O11 32° | 4.40 |
| 3 | C1-C2-N4-C5 0°; C2-N4-C5-C6 178°; C5-C6-C7-C8 -56°; C8-C9-N10-O11 32° | 10.56 |
| 4 | C1-C2-N4-C5 2°; C2-N4-C5-C6 -179°; C5-C6-C7-C8 135°; C8-C9-N10-O11 29° | 12.80 |